Conformers of C=C[C@@H]1O[C@@H]1NC(C)=O, computed (isolated molecules, atoms numbered as in the SMILES, hydrogens last, from a machine-learned potential, ±0.4 kJ/mol):

conformer: shape | energy above the lowest (kJ/mol)
1: C1-C2-C3-O4 0°; O4-C5-N6-C7 116°; C5-N6-C7-C8 -178° | 0.0
2: C1-C2-C3-O4 2°; O4-C5-N6-C7 86°; C5-N6-C7-C8 13° | 4.7
3: C1-C2-C3-O4 -149°; O4-C5-N6-C7 85°; C5-N6-C7-C8 8° | 8.5
4: C1-C2-C3-O4 135°; O4-C5-N6-C7 111°; C5-N6-C7-C8 -177° | 9.4
5: C1-C2-C3-O4 128°; O4-C5-N6-C7 -167°; C5-N6-C7-C8 174° | 14.5